**Heats of reaction, calculated (isolated molecules, 298.15 K, machine-learned potential, ±0.03 eV)**

reaction                                                                       type                                             reaction enthalpy (eV)  ΔG (eV)
NC(=O)C(=C=O)CCO + C → CC(=C=O)CCO + NC=O                                      exchange of groups with methane                  0.573                   0.439
NC(=O)C(=C=O)CCO + C → CC(=C=O)C(N)=O + CCO                                    exchange of groups with methane                  0.208                   0.073
CN(Cc1ccccc1)C(=O)Cc1ccccc1 + C → CCc1ccccc1 + CN(C=O)Cc1ccccc1                exchange of groups with methane                  0.295                   0.145
CN(Cc1ccccc1)C(=O)Cc1ccccc1 + ClCl → CN(Cc1cccc(Cl)c1)C(=O)Cc1ccccc1 + Cl      chlorination of the aromatic ring                -1.301                  -1.251
C=Cc1cc(C(F)(F)F)ccn1 + Br → CC(Br)c1cc(C(F)(F)F)ccn1                          addition of hydrogen bromide to the C=C bond     -0.678                  -0.208
C=Cc1cc(C(F)(F)F)ccn1 + O[N+](=O)[O-] → C=Cc1nccc(C(F)(F)F)c1[N+](=O)[O-] + O  nitration of the aromatic ring with nitric acid  -0.834                  -0.774
OCC1CCCCNC1 → O=CC1CCCCNC1 + [H][H]                                            loss of hydrogen from the alcohol                0.827                   0.411
OCC1CCCCNC1 + ClCl → OCC1CNCCCC1Cl + Cl                                        chlorination of a saturated carbon               -1.262                  -1.274